## Conformers (computed, isolated molecules, atoms numbered as in the SMILES, hydrogens last, machine-learned potential, ±0.1 kcal/mol)

### C#CN(c1ccc2c(c1)CCCC2)S(=O)(=O)c1n[nH]c(NO)n1

conformer	shape	energy above the lowest (kcal/mol)
1	C2-N3-C4-C5 -38°; C2-N3-S14-O15 -155°; N3-S14-C17-N18 118°; N19-C20-N21-O22 26°; C20-N21-O22-H38 -129°	0.00
2	C2-N3-C4-C5 -140°; C2-N3-S14-O15 159°; N3-S14-C17-N18 -112°; N19-C20-N21-O22 28°; C20-N21-O22-H38 -129°	0.28
3	C2-N3-C4-C5 -35°; C2-N3-S14-O15 -43°; N3-S14-C17-N18 -111°; N19-C20-N21-O22 -26°; C20-N21-O22-H38 129°	0.31
4	C2-N3-C4-C5 47°; C2-N3-S14-O15 -171°; N3-S14-C17-N18 -112°; N19-C20-N21-O22 26°; C20-N21-O22-H38 -128°	1.11
5	C2-N3-C4-C5 119°; C2-N3-S14-O15 169°; N3-S14-C17-N18 -21°; N19-C20-N21-O22 26°; C20-N21-O22-H38 -128°	2.00

### C#CN(c1cccnn1)[C@H](SC)c1nccs1

conformer	shape	energy above the lowest (kcal/mol)
1	C2-N3-C4-C5 -7°; C2-N3-C10-S11 41°; N3-C10-S11-C12 62°; N3-C10-C13-N14 -139°	0.00
2	C2-N3-C4-C5 -7°; C2-N3-C10-S11 36°; N3-C10-S11-C12 161°; N3-C10-C13-N14 -156°	0.49
3	C2-N3-C4-C5 -3°; C2-N3-C10-S11 -110°; N3-C10-S11-C12 88°; N3-C10-C13-N14 -34°	0.67
4	C2-N3-C4-C5 4°; C2-N3-C10-S11 -113°; N3-C10-S11-C12 -110°; N3-C10-C13-N14 -131°	1.24
5	C2-N3-C4-C5 -1°; C2-N3-C10-S11 -109°; N3-C10-S11-C12 -106°; N3-C10-C13-N14 174°	1.85

### C#CN(c1ccncn1)c1c(N)sc(NC)c1[N+](=O)[O-]

conformer	shape	energy above the lowest (kcal/mol)
1	C2-N3-C4-C5 4°; C2-N3-C10-C11 66°; C10-C11-N12-H25 -14°; S13-C14-N15-C16 -6°; C14-C17-N18-O19 -172°; hydrogen bond N15-H···O20 1.93 Å	0.00
2	C2-N3-C4-C5 2°; C2-N3-C10-C11 -79°; C10-C11-N12-H25 121°; S13-C14-N15-C16 -1°; C14-C17-N18-O19 176°; hydrogen bond N15-H···O20 1.94 Å	0.25
3	C2-N3-C4-C5 4°; C2-N3-C10-C11 116°; C10-C11-N12-H25 -173°; S13-C14-N15-C16 6°; C14-C17-N18-O19 168°; hydrogen bond N12-H···N9 2.27 Å; hydrogen bond N15-H···O20 1.94 Å	0.62